# Computed proton affinities (gas phase, 298.15 K, from a machine-learned potential, ±0.5 kcal/mol)

## C#CCC(O)CC(C)=O

ion formed	atom	proton affinity (kcal/mol)
C#CCC(O)CC(C)=[OH+]	O	197.6

## C=C(C)C(O)CC(C)=O

ion formed	atom	proton affinity (kcal/mol)
C=C(C)C(O)CC(C)=[OH+]	O	209.8

## C=C(C)CC(=O)CCO

ion formed	atom	proton affinity (kcal/mol)
C=C(C)CC(=[OH+])CCO	O	208.5

## CC(=O)CC(O)C(C)=O

ion formed	atom	proton affinity (kcal/mol)
CC(=O)C(O)CC(C)=[OH+]	O	207.6

## CC(=O)CC(O)C(C)C

ion formed	atom	proton affinity (kcal/mol)
CC(=[OH+])CC(O)C(C)C	O	210.4

## CC(=O)CC(O)C(N)=O

ion formed	atom	proton affinity (kcal/mol)
CC(=O)CC(O)C(N)=[OH+]	O	217.9

## CC(=O)CC(O)C=O

ion formed	atom	proton affinity (kcal/mol)
CC(=[OH+])CC(O)C=O	O	202.0

## CC(=O)CC(O)F

ion formed	atom	proton affinity (kcal/mol)
CC(=[OH+])CC(O)F	O	199.9